## Effects of one substituent (computed, isolated molecules, 298.15 K, ±0.02 eV)

### Bond dissociation enthalpy

substituent,molecule,product,bond dissociation enthalpy (eV)
carbamoyl,NCNC(=O)c1cccc(C(N)=O)c1,NCNC(=O)c1cc[c]c(C(N)=O)c1 + [H],4.817
dimethylamino,CN(C)c1cccc(C(=O)NCN)c1,CN(C)c1[c]ccc(C(=O)NCN)c1 + [H],4.835
tert-butyl,CC(C)(C)c1cccc(C(=O)NCN)c1,CC(C)(C)c1[c]ccc(C(=O)NCN)c1 + [H],4.837
acetyl,CC(=O)c1cccc(C(=O)NCN)c1,CC(=O)c1[c]ccc(C(=O)NCN)c1 + [H],4.862
cyclopropyl,NCNC(=O)c1cccc(C2CC2)c1,NCNC(=O)c1cc[c]c(C2CC2)c1 + [H],4.862
isopropyl,CC(C)c1cccc(C(=O)NCN)c1,CC(C)c1[c]ccc(C(=O)NCN)c1 + [H],4.869
aminomethyl,NCNC(=O)c1cccc(CN)c1,NCNC(=O)c1cc[c]c(CN)c1 + [H],4.871
vinyl,C=Cc1cccc(C(=O)NCN)c1,C=Cc1[c]ccc(C(=O)NCN)c1 + [H],4.873
phenyl,NCNC(=O)c1cccc(-c2ccccc2)c1,NCNC(=O)c1cc[c]c(-c2ccccc2)c1 + [H],4.887
ethyl,CCc1cccc(C(=O)NCN)c1,CCc1[c]ccc(C(=O)NCN)c1 + [H],4.889
methyl,Cc1cccc(C(=O)NCN)c1,Cc1[c]ccc(C(=O)NCN)c1 + [H],4.889
H,NCNC(=O)c1ccccc1,NCNC(=O)c1cc[c]cc1 + [H],4.896
hydroxymethyl,NCNC(=O)c1cccc(CO)c1,NCNC(=O)c1cc[c]c(CO)c1 + [H],4.896
methylthio,CSc1cccc(C(=O)NCN)c1,CSc1[c]ccc(C(=O)NCN)c1 + [H],4.897
benzyl,NCNC(=O)c1cccc(Cc2ccccc2)c1,NCNC(=O)c1cc[c]c(Cc2ccccc2)c1 + [H],4.899
acetamido,CC(=O)Nc1cccc(C(=O)NCN)c1,CC(=O)Nc1[c]ccc(C(=O)NCN)c1 + [H],4.908
mercapto,NCNC(=O)c1cccc(S)c1,NCNC(=O)c1cc[c]c(S)c1 + [H],4.915
amino,NCNC(=O)c1cccc(N)c1,NCNC(=O)c1cc[c]c(N)c1 + [H],4.917
methoxy,COc1cccc(C(=O)NCN)c1,COc1[c]ccc(C(=O)NCN)c1 + [H],4.921
formyl,NCNC(=O)c1cccc(C=O)c1,NCNC(=O)c1cc[c]c(C=O)c1 + [H],4.925
methoxycarbonyl,COC(=O)c1cccc(C(=O)NCN)c1,COC(=O)c1[c]ccc(C(=O)NCN)c1 + [H],4.939
carboxy,NCNC(=O)c1cccc(C(=O)O)c1,NCNC(=O)c1cc[c]c(C(=O)O)c1 + [H],4.949
ethynyl,C#Cc1cccc(C(=O)NCN)c1,C#Cc1[c]ccc(C(=O)NCN)c1 + [H],4.952
bromo,NCNC(=O)c1cccc(Br)c1,NCNC(=O)c1cc[c]c(Br)c1 + [H],4.954
trifluoromethyl,NCNC(=O)c1cccc(C(F)(F)F)c1,NCNC(=O)c1cc[c]c(C(F)(F)F)c1 + [H],4.961
methylsulfonyl,CS(=O)(=O)c1cccc(C(=O)NCN)c1,CS(=O)(=O)c1[c]ccc(C(=O)NCN)c1 + [H],4.969
chloro,NCNC(=O)c1cccc(Cl)c1,NCNC(=O)c1cc[c]c(Cl)c1 + [H],4.973
cyano,N#Cc1cccc(C(=O)NCN)c1,N#Cc1[c]ccc(C(=O)NCN)c1 + [H],4.977
acetoxy,CC(=O)Oc1cccc(C(=O)NCN)c1,CC(=O)Oc1[c]ccc(C(=O)NCN)c1 + [H],4.982
hydroxy,NCNC(=O)c1cccc(O)c1,NCNC(=O)c1cc[c]c(O)c1 + [H],4.990
fluoro,NCNC(=O)c1cccc(F)c1,NCNC(=O)c1cc[c]c(F)c1 + [H],5.005
nitro,NCNC(=O)c1cccc([N+](=O)[O-])c1,NCNC(=O)c1cc[c]c([N+](=O)[O-])c1 + [H],5.022

### Proton affinity

substituent,molecule,product,proton affinity (eV)
cyano,COCC(=O)CC#N,COCC(=[OH+])CC#N,8.245
nitro,COCC(=O)C[N+](=O)[O-],COCC(=[OH+])C[N+](=O)[O-],8.291
nitrooxy,COCC(=O)CO[N+](=O)[O-],COCC(=[OH+])CO[N+](=O)[O-],8.355
trifluoromethyl,COCC(=O)CC(F)(F)F,COCC(=[OH+])CC(F)(F)F,8.427
chloro,COCC(=O)CCl,COCC(=[OH+])CCl,8.470
fluoro,COCC(=O)CF,COCC(=[OH+])CF,8.496
methylsulfonyl,COCC(=O)CS(C)(=O)=O,COCC(=[OH+])CS(C)(=O)=O,8.549
bromo,COCC(=O)CBr,COCC(=[OH+])CBr,8.556
hydroxy,COCC(=O)CO,COCC(=[OH+])CO,8.620
ethynyl,C#CCC(=O)COC,C#CCC(=[OH+])COC,8.728
mercapto,COCC(=O)CS,COCC(=[OH+])CS,8.757
formyl,COCC(=O)CC=O,COCC(=[OH+])CC=O,8.758
H,COCC(C)=O,COCC(C)=[OH+],8.786
methyl,CCC(=O)COC,CCC(=[OH+])COC,8.862
vinyl,C=CCC(=O)COC,C=CCC(=[OH+])COC,8.864
carboxy,COCC(=O)CC(=O)O,COCC(=[OH+])CC(=O)O,8.869
methoxy,COCC(=O)COC,COCC(=[OH+])COC,8.879
hydroxymethyl,COCC(=O)CCO,COCC(=[OH+])CCO,8.899
ethyl,CCCC(=O)COC,CCCC(=[OH+])COC,8.917
methylthio,COCC(=O)CSC,COCC(=[OH+])CSC,8.966
isopropyl,COCC(=O)CC(C)C,COCC(=[OH+])CC(C)C,8.971
cyclopropyl,COCC(=O)CC1CC1,COCC(=[OH+])CC1CC1,8.972
phenyl,COCC(=O)Cc1ccccc1,COCC(=[OH+])Cc1ccccc1,8.972
cyclobutyl,COCC(=O)CC1CCC1,COCC(=[OH+])CC1CCC1,9.004
tert-butyl,COCC(=O)CC(C)(C)C,COCC(=[OH+])CC(C)(C)C,9.032
benzyl,COCC(=O)CCc1ccccc1,COCC(=[OH+])CCc1ccccc1,9.066

substituent,molecule,product,proton affinity (eV)
hydroxy,COCC(CO)(OC)OC,COCC(CO)(OC)[OH+]C,8.934
methylsulfonyl,COCC(CS(C)(=O)=O)(OC)OC,COCC(CS(C)(=O)=O)(OC)[OH+]C,9.022
H,COCC(C)(OC)OC,COCC(C)(OC)[OH+]C,9.047
fluoromethyl,COCC(CCF)(OC)OC,COCC(CCF)(OC)[OH+]C,9.061
dimethylphosphino,COCC(CP(C)C)(OC)OC,COCC(CP(C)C)(OC)[OH+]C,9.255
methoxycarbonyl,COCC(CC(=O)OC)(OC)OC,COCC(CC(=O)OC)(OC)[OH+]C,9.317